Conformers of NS(=O)(=O)[C@@H]1C[C@@]2(O)CCC[C@]2(C#Cc2cncc(F)n2)C1 (computed, isolated molecules, atoms numbered as in the SMILES, hydrogens last, ±0.1 kcal/mol)

| conformer | shape | relative energy (kcal/mol) |
| --- | --- | --- |
| 1 | H23-N1-S2-O3 2°; N1-S2-C5-C6 -64°; C6-C7-O8-H28 -23°; hydrogen bond O8-H···O4 1.94 Å | 0.00 |
| 2 | H23-N1-S2-O3 -130°; N1-S2-C5-C6 176°; C6-C7-O8-H28 -24°; hydrogen bond O8-H···O3 1.95 Å | 0.34 |
| 3 | H23-N1-S2-O3 -3°; N1-S2-C5-C6 176°; C6-C7-O8-H28 -25°; hydrogen bond O8-H···O3 1.95 Å | 0.63 |
| 4 | H23-N1-S2-O3 -128°; N1-S2-C5-C6 58°; C6-C7-O8-H28 -27° | 1.22 |
| 5 | H23-N1-S2-O3 126°; N1-S2-C5-C6 59°; C6-C7-O8-H28 -27° | 1.29 |